## Acidities, computed (isolated molecules, 298.15 K, ±0.6 kcal/mol)

### CCC(C(=O)O)C(=O)c1cccnn1

ion formed: atom, deprotonation enthalpy (kcal/mol)
CCC(C(=O)[O-])C(=O)c1cccnn1: O, 333.1
CC[C-](C(=O)O)C(=O)c1cccnn1: C, 336.7

### OC=Cc1ccc(Cl)cc1

[O-]C=Cc1ccc(Cl)cc1: O, 336.6

### CC(=O)OC(CCC#N)c1ccc(C)cc1

[CH2-]C(=O)OC(CCC#N)c1ccc(C)cc1: C, 359.4
CC(=O)OC(C[CH-]C#N)c1ccc(C)cc1: C, 366.5

### CC(=O)NCOC(=O)NCOC(C)=O

CC(=O)NCOC(=O)[N-]COC(C)=O: N, 346.2
CC(=O)[N-]COC(=O)NCOC(C)=O: N, 353.7
[CH2-]C(=O)OCNC(=O)OCNC(C)=O: C, 359.5
[CH2-]C(=O)NCOC(=O)NCOC(C)=O: C, 367.4

### N#Cc1ccc(-c2cc(C3CC3)n[nH]2)cc1

N#Cc1ccc(-c2cc(C3CC3)n[n-]2)cc1: N, 335.3

### O=C(NCF)Nc1ccc(Cl)cc1

O=C([N-]c1ccc(Cl)cc1)NCF: N, 335.5
O=C([N-]CF)Nc1ccc(Cl)cc1: N, 340.6